**Computed bonds broken and formed (isolated molecules, 298.15 K, bond dissociation enthalpies in kcal/mol, from a machine-learned potential, ±0.6 kcal/mol)**

CC(C)c1cnc(S(C)(=O)=O)nc1 + bromine (BrBr) -> bromomethane (CBr) + CC(Br)c1cnc(S(C)(=O)=O)nc1: ΔH -4.3 kcal/mol
  broken: C-C in CC(C)c1cnc(S(C)(=O)=O)nc1 77.0, Br-Br in bromine (BrBr) 46.0
  formed: C-Br in bromomethane (CBr) 70.2, C-Br in CC(Br)c1cnc(S(C)(=O)=O)nc1 57.1

CC(=O)OCC(=O)Nc1cccc([N+](=O)[O-])c1 + methane (C) -> CC(=O)OCC(=O)Nc1cc(C)cc([N+](=O)[O-])c1 + hydrogen ([H][H]): ΔH 9.6 kcal/mol
  broken: C-H in CC(=O)OCC(=O)Nc1cccc([N+](=O)[O-])c1 113.4, C-H in methane (C) 104.7
  formed: C-C in CC(=O)OCC(=O)Nc1cc(C)cc([N+](=O)[O-])c1 104.4, H-H in hydrogen ([H][H]) 104.1